## Conformers (calculated, isolated molecules, atoms numbered as in the SMILES, hydrogens last, from a machine-learned potential, ±0.4 kJ/mol)

### N#Cc1ccc([C@H](Br)CO)cc1

conformer: shape | energy above the lowest (kJ/mol)
1: C5-C6-C7-Br8 58°; C6-C7-C9-O10 -175°; C7-C9-O10-H18 -61° | 0.0
2: C5-C6-C7-Br8 -122°; C6-C7-C9-O10 -62°; C7-C9-O10-H18 69° | 2.7
3: C5-C6-C7-Br8 98°; C6-C7-C9-O10 67°; C7-C9-O10-H18 60° | 3.1
4: C5-C6-C7-Br8 -125°; C6-C7-C9-O10 -63°; C7-C9-O10-H18 179° | 7.8
5: C5-C6-C7-Br8 -123°; C6-C7-C9-O10 -171°; C7-C9-O10-H18 -166° | 11.2

### N#Cc1ccc([C@H](Br)Cc2ccc(F)cc2)cc1

1: C5-C6-C7-Br8 -129°; C6-C7-C9-C10 -62°; C7-C9-C10-C11 -83° | 0.0
2: C5-C6-C7-Br8 46°; C6-C7-C9-C10 56°; C7-C9-C10-C11 -90° | 4.2
3: C5-C6-C7-Br8 64°; C6-C7-C9-C10 -173°; C7-C9-C10-C11 76° | 5.0

### N#Cc1ccc(C[C@H](Br)C2CC2)cc1

1: C5-C6-C7-C8 -98°; C6-C7-C8-Br9 -172°; C7-C8-C10-C11 -160° | 0.0
2: C5-C6-C7-C8 102°; C6-C7-C8-Br9 -66°; C7-C8-C10-C11 -158° | 0.7
3: C5-C6-C7-C8 -91°; C6-C7-C8-Br9 69°; C7-C8-C10-C11 -154° | 1.0
4: C5-C6-C7-C8 -100°; C6-C7-C8-Br9 -173°; C7-C8-C10-C11 79° | 5.2

### N#Cc1ccc(C[C@H](Br)[N+](=O)[O-])cc1

1: C5-C6-C7-C8 -95°; C6-C7-C8-Br9 -177°; C7-C8-N10-O11 -133° | 0.0
2: C5-C6-C7-C8 -78°; C6-C7-C8-Br9 -68°; C7-C8-N10-O11 50° | 4.0
3: C5-C6-C7-C8 -95°; C6-C7-C8-Br9 64°; C7-C8-N10-O11 107° | 4.8

### N#Cc1ccc(C[C@H](Br)c2ccccc2)cc1

1: C5-C6-C7-C8 -90°; C6-C7-C8-Br9 -174°; C7-C8-C10-C11 -112° | 0.0
2: C5-C6-C7-C8 84°; C6-C7-C8-Br9 -175°; C7-C8-C10-C11 -109° | 0.0
3: C5-C6-C7-C8 -91°; C6-C7-C8-Br9 69°; C7-C8-C10-C11 -95° | 4.1
4: C5-C6-C7-C8 103°; C6-C7-C8-Br9 -64°; C7-C8-C10-C11 -116° | 4.3
5: C5-C6-C7-C8 -173°; C6-C7-C8-Br9 62°; C7-C8-C10-C11 176° | 19.3

### NC(=O)[C@H](Br)C[C@H]1CO1

1: H10-N1-C2-O3 -163°; N1-C2-C4-Br5 -66°; C2-C4-C6-C7 -70°; C4-C6-C7-C8 -138° | 0.0
2: H10-N1-C2-O3 176°; N1-C2-C4-Br5 6°; C2-C4-C6-C7 61°; C4-C6-C7-C8 100° | 3.2
3: H10-N1-C2-O3 4°; N1-C2-C4-Br5 19°; C2-C4-C6-C7 -167°; C4-C6-C7-C8 90° | 3.7
4: H10-N1-C2-O3 165°; N1-C2-C4-Br5 41°; C2-C4-C6-C7 -59°; C4-C6-C7-C8 95° | 3.9
5: H10-N1-C2-O3 -13°; N1-C2-C4-Br5 -76°; C2-C4-C6-C7 -74°; C4-C6-C7-C8 98° | 6.4